Computed conformers (gas phase, atoms numbered as in the SMILES, hydrogens last, ±0.4 kJ/mol)

**C=C[C@H](OC/C=C\N(C)C)[S@](C)=O**

| conformer | shape | relative energy (kJ/mol) |
| --- | --- | --- |
| 1 | C1-C2-C3-O4 12°; C2-C3-O4-C5 147°; C3-O4-C5-C6 -65°; O4-C5-C6-C7 116°; C6-C7-N8-C9 154° | 0.0 |
| 2 | C1-C2-C3-O4 -133°; C2-C3-O4-C5 147°; C3-O4-C5-C6 -64°; O4-C5-C6-C7 110°; C6-C7-N8-C9 157° | 0.1 |
| 3 | C1-C2-C3-O4 -4°; C2-C3-O4-C5 149°; C3-O4-C5-C6 -174°; O4-C5-C6-C7 -91°; C6-C7-N8-C9 -153° | 0.7 |
| 4 | C1-C2-C3-O4 -134°; C2-C3-O4-C5 151°; C3-O4-C5-C6 -170°; O4-C5-C6-C7 -92°; C6-C7-N8-C9 158° | 7.3 |

**C=C[C@H](OC/C=C\N(C)C)[S@@](C)=O**

| conformer | shape | relative energy (kJ/mol) |
| --- | --- | --- |
| 1 | C1-C2-C3-O4 -2°; C2-C3-O4-C5 146°; C3-O4-C5-C6 -64°; O4-C5-C6-C7 112°; C6-C7-N8-C9 15° | 0.0 |
| 2 | C1-C2-C3-O4 -2°; C2-C3-O4-C5 141°; C3-O4-C5-C6 -174°; O4-C5-C6-C7 -100°; C6-C7-N8-C9 -7° | 2.6 |
| 3 | C1-C2-C3-O4 1°; C2-C3-O4-C5 161°; C3-O4-C5-C6 -48°; O4-C5-C6-C7 -73°; C6-C7-N8-C9 -11° | 4.7 |
| 4 | C1-C2-C3-O4 0°; C2-C3-O4-C5 151°; C3-O4-C5-C6 -59°; O4-C5-C6-C7 -62°; C6-C7-N8-C9 -6° | 9.3 |

**C=C[C@H](OC/C=C/N(C)C)c1ccc(N)cc1**

| conformer | shape | relative energy (kJ/mol) |
| --- | --- | --- |
| 1 | C1-C2-C3-O4 -125°; C2-C3-O4-C5 178°; C3-O4-C5-C6 -61°; O4-C5-C6-C7 116°; C6-C7-N8-C9 9° | 0.0 |
| 2 | C1-C2-C3-O4 -124°; C2-C3-O4-C5 69°; C3-O4-C5-C6 67°; O4-C5-C6-C7 -115°; C6-C7-N8-C9 147° | 2.1 |
| 3 | C1-C2-C3-O4 2°; C2-C3-O4-C5 172°; C3-O4-C5-C6 -175°; O4-C5-C6-C7 -116°; C6-C7-N8-C9 -9° | 2.5 |
| 4 | C1-C2-C3-O4 -125°; C2-C3-O4-C5 169°; C3-O4-C5-C6 179°; O4-C5-C6-C7 -111°; C6-C7-N8-C9 146° | 5.4 |
| 5 | C1-C2-C3-O4 0°; C2-C3-O4-C5 170°; C3-O4-C5-C6 179°; O4-C5-C6-C7 4°; C6-C7-N8-C9 8° | 7.2 |

**C=C[C@H](OC/C=C/N(C)C)c1ccc(OC)cc1**

| conformer | shape | relative energy (kJ/mol) |
| --- | --- | --- |
| 1 | C1-C2-C3-O4 -123°; C2-C3-O4-C5 178°; C3-O4-C5-C6 -61°; O4-C5-C6-C7 116°; C6-C7-N8-C9 9° | 0.0 |
| 2 | C1-C2-C3-O4 -124°; C2-C3-O4-C5 176°; C3-O4-C5-C6 -63°; O4-C5-C6-C7 116°; C6-C7-N8-C9 146° | 0.1 |
| 3 | C1-C2-C3-O4 2°; C2-C3-O4-C5 171°; C3-O4-C5-C6 -180°; O4-C5-C6-C7 -109°; C6-C7-N8-C9 8° | 2.4 |
| 4 | C1-C2-C3-O4 -125°; C2-C3-O4-C5 167°; C3-O4-C5-C6 176°; O4-C5-C6-C7 -116°; C6-C7-N8-C9 -9° | 5.2 |
| 5 | C1-C2-C3-O4 8°; C2-C3-O4-C5 84°; C3-O4-C5-C6 74°; O4-C5-C6-C7 -112°; C6-C7-N8-C9 9° | 6.1 |

**C=C[C@H](OC/C=C\N(C)C)c1ccc(OC)cc1**

| conformer | shape | relative energy (kJ/mol) |
| --- | --- | --- |
| 1 | C1-C2-C3-O4 -120°; C2-C3-O4-C5 65°; C3-O4-C5-C6 56°; O4-C5-C6-C7 67°; C6-C7-N8-C9 158° | 0.0 |
| 2 | C1-C2-C3-O4 1°; C2-C3-O4-C5 168°; C3-O4-C5-C6 -176°; O4-C5-C6-C7 -96°; C6-C7-N8-C9 24° | 0.9 |
| 3 | C1-C2-C3-O4 134°; C2-C3-O4-C5 166°; C3-O4-C5-C6 177°; O4-C5-C6-C7 98°; C6-C7-N8-C9 -58° | 3.4 |
| 4 | C1-C2-C3-O4 136°; C2-C3-O4-C5 166°; C3-O4-C5-C6 -177°; O4-C5-C6-C7 -110°; C6-C7-N8-C9 11° | 4.4 |
| 5 | C1-C2-C3-O4 -115°; C2-C3-O4-C5 76°; C3-O4-C5-C6 62°; O4-C5-C6-C7 24°; C6-C7-N8-C9 -172° | 5.4 |

**C=C[C@H](OC/C=C\N(C)C)c1ccncc1**

| conformer | shape | relative energy (kJ/mol) |
| --- | --- | --- |
| 1 | C1-C2-C3-O4 -125°; C2-C3-O4-C5 169°; C3-O4-C5-C6 -63°; O4-C5-C6-C7 118°; C6-C7-N8-C9 154° | 0.0 |
| 2 | C1-C2-C3-O4 -122°; C2-C3-O4-C5 72°; C3-O4-C5-C6 65°; O4-C5-C6-C7 -121°; C6-C7-N8-C9 -157° | 1.3 |
| 3 | C1-C2-C3-O4 138°; C2-C3-O4-C5 164°; C3-O4-C5-C6 -170°; O4-C5-C6-C7 -93°; C6-C7-N8-C9 -151° | 1.7 |
| 4 | C1-C2-C3-O4 1°; C2-C3-O4-C5 169°; C3-O4-C5-C6 178°; O4-C5-C6-C7 -118°; C6-C7-N8-C9 7° | 4.5 |
| 5 | C1-C2-C3-O4 -126°; C2-C3-O4-C5 165°; C3-O4-C5-C6 171°; O4-C5-C6-C7 74°; C6-C7-N8-C9 -148° | 6.7 |